## Calculated heats of reaction (gas phase, 298.15 K, ±0.7 kcal/mol)

| reaction | type | reaction enthalpy (kcal/mol) | Gibbs energy of reaction (kcal/mol) | log10 K |
| --- | --- | --- | --- | --- |
| NCc1ccc2cc[nH]c2c1 + chlorine (ClCl) → NC(Cl)c1ccc2cc[nH]c2c1 + hydrogen chloride (Cl) | chlorination of a saturated carbon | -34.4 | -33.4 | 24.5 |
| NCc1ccc2cc[nH]c2c1 + nitric acid (O[N+](=O)[O-]) → NCc1ccc2c([N+](=O)[O-])c[nH]c2c1 + water (O) | nitration of the aromatic ring with nitric acid | -31.5 | -29.9 | 21.9 |
| CC(C)(C)c1cnon1 + nitric acid (O[N+](=O)[O-]) → CC(C)(C)c1nonc1[N+](=O)[O-] + water (O) | nitration of the aromatic ring with nitric acid | -17.5 | -15.8 | 11.6 |
| C=Cc1ncccc1C(=O)OC + water (O) → COC(=O)c1cccnc1C(C)O | addition of water to the C=C bond | -12.6 | -0.8 | 0.6 |
| C=Cc1ncccc1C(=O)OC + methane (C) → ethylene (C=C) + COC(=O)c1cccnc1C | exchange of groups with methane | 5.2 | 4.3 | -3.2 |
| CS(=O)(=O)CC(=O)C=CCCl + bromine (BrBr) → CS(=O)(=O)CC(=O)C(Br)C(Br)CCl | addition of bromine to the C=C bond | -25.3 | -12.8 | 9.4 |
| CS(=O)(=O)CC(=O)C=CCCl + methanol (CO) → COC(O)(C=CCCl)CS(C)(=O)=O | addition of methanol to the carbonyl group | -7.3 | 6.2 | -4.6 |